Geometry, calculated (isolated molecules, Å, at the energy minimum):

CC(C)(C)[C@H]1CC[C@H](CC(=O)O)C1=O, C11H18O3:

32
CC(C)(C)[C@H]1CC[C@H](CC(=O)O)C1=O C11H18O3
H 2.20 0.02 1.38
H 1.88 0.04 -1.64
H -2.03 -1.83 1.90
O 2.96 3.76 0.61
C 2.20 2.65 0.57
C 1.72 0.52 -0.67
C -2.82 0.15 0.15
C -0.37 -0.35 0.36
H -1.38 -2.94 0.68
H -3.08 -2.47 0.64
H -0.97 -2.12 -1.70
H -1.59 -0.53 -2.18
H 0.72 -1.92 1.43
C -2.07 -2.11 0.85
H -3.80 -0.25 -0.13
H 0.76 -2.07 -0.32
C -1.75 -0.92 -0.05
O 1.41 2.38 1.44
C 0.21 0.71 -0.57
H 3.55 1.69 -0.76
C -1.75 -1.37 -1.51
C 2.47 1.84 -0.66
H -2.62 1.03 -0.45
H -0.49 0.17 1.32
C 0.78 -1.35 0.51
H 2.94 -1.08 0.20
O -0.39 1.58 -1.16
H 2.16 2.44 -1.51
C 2.05 -0.50 0.43
H 2.71 4.24 1.41
H -2.71 -1.83 -1.75
H -2.88 0.45 1.20

Rotational constants (GHz): 1.383, 0.408, 0.384

CC(C)(C)[C@H]1CC[C@@H](CC(=O)O)C1=O, C11H18O3:

32
CC(C)(C)[C@H]1CC[C@@H](CC(=O)O)C1=O C11H18O3
H -3.00 2.41 -0.03
H -2.83 0.07 2.01
O 0.92 1.79 -0.57
H -3.84 0.19 0.56
H -2.03 2.41 1.45
C -2.02 2.15 0.39
H -2.79 0.52 -1.68
H 2.56 0.59 1.35
H -0.63 -1.67 1.80
H -2.77 -1.20 0.77
C -0.41 0.29 0.84
O 1.25 -1.24 -1.82
H -0.33 -1.72 0.06
C -1.76 0.65 0.21
C -2.86 -0.12 0.93
H -1.26 2.74 -0.11
C 3.02 -0.19 -0.55
C -1.80 0.30 -1.28
C 1.44 -1.27 1.22
H -1.60 -0.76 -1.45
H 1.66 -1.29 2.29
C 2.41 -0.93 -1.72
C 2.04 -0.00 0.59
H 2.86 -1.64 -3.38
H 3.34 0.78 -0.93
H 1.87 -2.17 0.79
C 0.84 0.84 0.17
H 3.91 -0.73 -0.24
O 3.33 -1.20 -2.66
H -0.39 0.73 1.85
C -0.08 -1.20 0.99
H -1.06 0.88 -1.84

Rotational constants (GHz): 1.234, 0.454, 0.439